## Conformers (calculated, gas phase, atoms numbered as in the SMILES, hydrogens last, ±0.004 eV)

### CN[C@@H]1[C@@H]2NC[C@@H](F)[C@@H]2[C@](C)(Oc2nncn2C(=O)O)[C@@H]1Cl

conformer  shape                                                                                                     energy above the lowest (eV)
1          C1-N2-C3-C4 -179°; C9-C10-O12-C13 -173°; C10-O12-C13-N14 1°; C16-N17-C18-O19 2°; N17-C18-O20-H38 0°       0.000
2          C1-N2-C3-C4 -72°; C9-C10-O12-C13 -169°; C10-O12-C13-N14 -11°; C16-N17-C18-O19 -3°; N17-C18-O20-H38 179°   0.015
3          C1-N2-C3-C4 -72°; C9-C10-O12-C13 -172°; C10-O12-C13-N14 -5°; C16-N17-C18-O19 -2°; N17-C18-O20-H38 179°    0.015
4          C1-N2-C3-C4 -160°; C9-C10-O12-C13 -172°; C10-O12-C13-N14 -9°; C16-N17-C18-O19 -2°; N17-C18-O20-H38 179°   0.029
5          C1-N2-C3-C4 178°; C9-C10-O12-C13 -170°; C10-O12-C13-N14 -15°; C16-N17-C18-O19 172°; N17-C18-O20-H38 180°  0.055

### CN[C@@H]1[C@@H]2O[C@H](C(=O)O)[C@]2(F)[C@](NC)(N(C)C)C[C@@]1(C#N)CN

conformer  shape                                                                                                                                                                                                  energy above the lowest (eV)
1          C1-N2-C3-C4 -168°; O5-C6-C7-O8 166°; C6-C7-O9-H31 3°; C10-C12-N13-C14 -173°; C10-C12-N15-C16 68°; hydrogen bond O9-H···O5 2.03 Å                                                                       0.000
2          C1-N2-C3-C4 28°; O5-C6-C7-O8 159°; C6-C7-O9-H31 176°; C10-C12-N13-C14 -171°; C10-C12-N15-C16 -153°                                                                                                     0.198
3          C1-N2-C3-C4 -66°; O5-C6-C7-O8 160°; C6-C7-O9-H31 -10°; C10-C12-N13-C14 -179°; C10-C12-N15-C16 -145°; hydrogen bond O9-H···O5 2.23 Å; hydrogen bond O9-H···N21 2.14 Å; hydrogen bond N23-H···N2 2.28 Å  0.216
4          C1-N2-C3-C4 36°; O5-C6-C7-O8 165°; C6-C7-O9-H31 3°; C10-C12-N13-C14 -35°; C10-C12-N15-C16 -177°; hydrogen bond O9-H···O5 2.09 Å; hydrogen bond N13-H···N23 2.17 Å                                      0.252

### CN[C@@H]1[C@@H]2O[C@H](C(=O)O)[C@]2(F)[C@](NC)(N(C)C)C[C@]1(C#N)CN

conformer  shape                                                                                                                               energy above the lowest (eV)
1          C1-N2-C3-C4 -76°; O5-C6-C7-O8 26°; C6-C7-O9-H31 28°; C10-C12-N13-C14 178°; C10-C12-N15-C16 -151°; hydrogen bond O9-H···N15 1.69 Å   0.000
2          C1-N2-C3-C4 -77°; O5-C6-C7-O8 159°; C6-C7-O9-H31 177°; C10-C12-N13-C14 -175°; C10-C12-N15-C16 72°; hydrogen bond N23-H···N2 2.24 Å  0.030
3          C1-N2-C3-C4 54°; O5-C6-C7-O8 -18°; C6-C7-O9-H31 179°; C10-C12-N13-C14 -177°; C10-C12-N15-C16 76°; hydrogen bond N23-H···O5 2.17 Å   0.101
4          C1-N2-C3-C4 -94°; O5-C6-C7-O8 140°; C6-C7-O9-H31 177°; C10-C12-N13-C14 -175°; C10-C12-N15-C16 -155°                                 0.169
5          C1-N2-C3-C4 -86°; O5-C6-C7-O8 -34°; C6-C7-O9-H31 -179°; C10-C12-N13-C14 -72°; C10-C12-N15-C16 60°; hydrogen bond N2-H···O8 1.98 Å   0.281

### CN[C@@H]1[C@H]2O[C@@H](C(=O)O)[C@@]2(F)[C@](NC)(N(C)C)C[C@@]1(C#N)CN

conformer  shape                                                                                                                                                               energy above the lowest (eV)
1          C1-N2-C3-C4 -68°; O5-C6-C7-O8 -168°; C6-C7-O9-H31 0°; C10-C12-N13-C14 -162°; C10-C12-N15-C16 51°; hydrogen bond O9-H···O5 1.91 Å; hydrogen bond N13-H···N23 2.24 Å  0.000
2          C1-N2-C3-C4 -64°; O5-C6-C7-O8 33°; C6-C7-O9-H31 -179°; C10-C12-N13-C14 -174°; C10-C12-N15-C16 57°; hydrogen bond N13-H···O8 2.05 Å                                  0.013
3          C1-N2-C3-C4 -60°; O5-C6-C7-O8 33°; C6-C7-O9-H31 -178°; C10-C12-N13-C14 -68°; C10-C12-N15-C16 165°                                                                   0.085
4          C1-N2-C3-C4 36°; O5-C6-C7-O8 -157°; C6-C7-O9-H31 -179°; C10-C12-N13-C14 -177°; C10-C12-N15-C16 54°                                                                  0.158
5          C1-N2-C3-C4 -61°; O5-C6-C7-O8 -174°; C6-C7-O9-H31 -176°; C10-C12-N13-C14 -179°; C10-C12-N15-C16 62°                                                                 0.201